Tautomers, calculated (gas phase, 298.15 K, machine-learned potential, ±1.7 kJ/mol)

tautomer A: tautomer B; ΔH (A to B) (kJ/mol); ΔG (A to B) (kJ/mol); B at equilibrium (%)
N#CN1CCCCC1=O: N#CN1CCCC=C1O; 79; 78; <1